Enthalpies of isomers (computed, gas phase, 298.15 K)

C16H14O2 (±0.3 kcal/mol)

isomer                        ΔH relative to the lowest isomer listed (kcal/mol)
O=C(/C=C\Oc1ccccc1)Cc1ccccc1  0.9
O=C(/C=C/Oc1ccccc1)Cc1ccccc1  0.0

C4H3BrF2 (±0.3 kcal/mol)

isomer              ΔH relative to the lowest isomer listed (kcal/mol)
FC(F)C=C=CBr        0.0
FC(F)[C@@H]1C=C1Br  17.5
FC(F)C1=C[C@@H]1Br  16.1

C4H8FNOS (±0.18 kcal/mol)

isomer                       ΔH relative to the lowest isomer listed (kcal/mol)
C[S@@](=O)[C@@H]1N[C@H]1CF   0.0
C[S@@](=O)[C@H]1N[C@@H]1CF   0.5
C[S@@](=O)[C@H]1N[C@H]1CF    3.5
C[S@@](=O)[C@@H]1N[C@@H]1CF  3.0

C4H7NO4 (±0.19 kcal/mol)

isomer                 ΔH relative to the lowest isomer listed (kcal/mol)
O=[N+]([O-])CO/C=C\CO  0.0
O=[N+]([O-])CO/C=C/CO  0.1

C12H13NO2 (±0.2 kcal/mol)

isomer                        ΔH relative to the lowest isomer listed (kcal/mol)
Cc1ccc(/C=C\C(=O)CC(N)=O)cc1  3.7
Cc1ccc(/C=C/C(=O)CC(N)=O)cc1  0.0

C8H15N (±0.4 kcal/mol)

isomer                 ΔH relative to the lowest isomer listed (kcal/mol)
C/C(=C\CN)C1CCC1       0.3
C=C[C@@H](N)CC1CCC1    0.9
C/C(=C/N(C)C)C1CC1     10.7
C=C(C)[C@@H](N)CC1CC1  0.0
C#C[C@@H](N)CC(C)(C)C  6.5
C=CC[C@@H](N)CC1CC1    2.6

C11H10N2O2 (±0.2 kcal/mol)

isomer                             ΔH relative to the lowest isomer listed (kcal/mol)
N#CC[C@@H]1NC(=O)[C@H]1Oc1ccccc1   0.9
N#CC[C@@H]1NC(=O)[C@@H]1Oc1ccccc1  0.0

C5H10N2O3S2 (±0.2 kcal/mol)

isomer                           ΔH relative to the lowest isomer listed (kcal/mol)
NS(=O)(=O)[C@@]12OC[C@H]1CNCS2   13.1
NS(=O)(=O)[C@@]12OC[C@@H]1CNCS2  0.0